Bonds broken and formed (calculated, isolated molecules, 298.15 K, bond dissociation enthalpies in kJ/mol, ±1.8 kJ/mol):

FCOc1ccccc1 + chloromethane (CCl) → fluoromethane (CF) + ClCOc1ccccc1: ΔH 25.9 kJ/mol
  broken: F-C in FCOc1ccccc1 483.1, C-Cl in chloromethane (CCl) 349.7
  formed: F-C in fluoromethane (CF) 461.5, C-Cl in ClCOc1ccccc1 345.4

CC(C)CN + water (O) → CC(CN)CO + hydrogen ([H][H]): ΔH 79.0 kJ/mol
  broken: C-H in CC(C)CN 424.9, O-H in water (O) 496.4
  formed: C-O in CC(CN)CO 406.9, H-H in hydrogen ([H][H]) 435.4

methylamine (CN) + bromine (BrBr) → bromomethane (CBr) + NBr: ΔH 33.6 kJ/mol
  broken: C-N in methylamine (CN) 352.4, Br-Br in bromine (BrBr) 192.5
  formed: C-Br in bromomethane (CBr) 293.5, N-Br in NBr 217.8

CP(C)CN + methane (C) → CNCP(C)C + hydrogen ([H][H]): ΔH 78.1 kJ/mol
  broken: N-H in CP(C)CN 407.4, C-H in methane (C) 438.0
  formed: N-C in CNCP(C)C 331.9, H-H in hydrogen ([H][H]) 435.4

Cc1ccc(CN)cc1 + chlorine (ClCl) → chloromethane (CCl) + NCc1ccc(Cl)cc1: ΔH -82.6 kJ/mol
  broken: C-C in Cc1ccc(CN)cc1 431.9, Cl-Cl in chlorine (ClCl) 242.0
  formed: C-Cl in chloromethane (CCl) 349.7, C-Cl in NCc1ccc(Cl)cc1 406.8

N#CCN + hydrogen ([H][H]) → hydrogen cyanide (C#N) + methylamine (CN): ΔH -11.1 kJ/mol
  broken: C-C in N#CCN 469.6, H-H in hydrogen ([H][H]) 435.4
  formed: C-H in hydrogen cyanide (C#N) 528.3, C-H in methylamine (CN) 387.8

N#Cc1ccc(CN)cc1 + methane (C) → Cc1ccc(C#N)cc1 + methylamine (CN): ΔH 16.7 kJ/mol
  broken: C-C in N#Cc1ccc(CN)cc1 402.3, C-H in methane (C) 438.0
  formed: C-C in Cc1ccc(C#N)cc1 435.8, C-H in methylamine (CN) 387.8